## Computed reaction thermochemistry (gas phase, 298.15 K, machine-learned potential, ±2 kJ/mol)

reaction: ΔH (kJ/mol)
CN(C)C(C)(N)Cl + Cl → CC(N)N(C)C + ClCl: 161.2
CC + CN(C)CN → CC(N)N(C)C + C: -20.6
CC + NCOC(F)(F)F → CC(N)OC(F)(F)F + C: -33.1
NC(CCl)OC(F)(F)F + Cl → CC(N)OC(F)(F)F + ClCl: 105.2
NC(S)CCl + Cl → CC(N)S + ClCl: 118.9
CC(N)(S)Cl + Cl → CC(N)S + ClCl: 134.9
CC + NC[N+](=O)[O-] → CC(N)[N+](=O)[O-] + C: -37.0
NC(CCl)[N+](=O)[O-] + Cl → CC(N)[N+](=O)[O-] + ClCl: 109.2
CC(N)([SiH3])Cl + Cl → CC(N)[SiH3] + ClCl: 153.9
CC + NC[SiH3] → CC(N)[SiH3] + C: -17.0
C[Si](C)(C)C(N)CCl + Cl → CC(N)[Si](C)(C)C + ClCl: 128.1
CC(N)(Cl)[Si](C)(C)C + Cl → CC(N)[Si](C)(C)C + ClCl: 162.5
CC(N)c1cc(Cl)cs1 + Cl → CC(N)c1cccs1 + ClCl: 117.8
CC(N)c1sccc1[N+](=O)[O-] + O → CC(N)c1cccs1 + O[N+](=O)[O-]: 125.7
CC + NCc1ccncc1 → CC(N)c1ccncc1 + C: -25.3
CC(N)c1ccnc(Cl)c1 + Cl → CC(N)c1ccncc1 + ClCl: 130.3
CC(Cl)C(N)C#N + Cl → CCC(N)C#N + ClCl: 125.8
C#N + CCC(C)N → CCC(N)C#N + C: -34.9
CC(F)(F)F + CCC(C)N → CCC(N)CC(F)(F)F + C: -5.7
NC(CCCl)CC(F)(F)F + Cl → CCC(N)CC(F)(F)F + ClCl: 115.5
CCC(N)CO + Cl → CCC(N)CCl + O: -20.9
CCC(C)N + CCl → CCC(N)CCl + C: -22.3
CCC(N)C=O + [H][H] → CCC(N)CO: -79.9
NC(CO)CCCl + Cl → CCC(N)CO + ClCl: 118.6